Computed positions (Å) and forces (eV/Å, ±0.009), distorted molecules. Atoms in the order of the SMILES, hydrogens last

CC(=O)O[C@H]1C(=O)NC(=O)[C@@H]1S(C)(=O)=O

Energy above the relaxed shape: 4.131 eV

Positions:
C1 -1.736 0.149 3.321
C2 -1.256 0.015 1.987
O3 -1.962 0.358 1.074
O4 -0.217 -0.666 1.585
C5 -0.087 -1.010 0.294
C6 -1.172 -1.749 -0.466
O7 -1.914 -2.522 -0.021
N8 -1.374 -0.964 -1.568
C9 -0.573 0.108 -1.732
O10 -0.588 0.827 -2.621
C11 0.298 0.178 -0.546
S12 2.082 0.162 -1.048
C13 2.303 1.651 -1.770
O14 2.302 -0.947 -1.795
O15 2.774 0.339 0.223
H16 -1.590 -0.928 3.792
H17 -2.526 0.601 3.679
H18 -0.695 0.440 3.859
H19 0.840 -1.781 0.420
H20 -1.880 -1.323 -2.199
H21 0.064 1.142 -0.009
H22 2.102 2.539 -1.278
H23 3.310 1.608 -2.214
H24 1.690 1.663 -2.764

Forces:
C1 9.675 -5.232 3.389
C2 -3.562 0.049 -3.714
O3 -1.730 1.705 -1.227
O4 1.710 -1.216 5.076
C5 4.717 -2.375 -0.955
C6 0.871 4.806 1.090
O7 -1.973 -3.635 0.933
N8 3.632 0.697 4.281
C9 0.203 -2.828 3.584
O10 -0.157 4.054 -5.116
C11 0.944 1.335 0.270
S12 -1.838 4.125 8.069
C13 -0.050 -0.146 -6.373
O14 1.060 -4.500 -4.012
O15 -0.268 -0.735 -0.890
H16 -1.050 1.671 -0.977
H17 -3.915 2.576 0.741
H18 -2.347 0.373 -0.458
H19 -1.867 1.627 -0.877
H20 -5.009 -2.691 -6.278
H21 0.585 -0.990 -0.541
H22 -0.283 1.137 1.558
H23 0.025 0.195 0.672
H24 0.628 -0.004 1.759

Nc1ccc(C/C(O)=C\CO)cc1

Energy above the relaxed shape: 0.531 eV

Positions:
N1 -3.111 1.770 -2.111
C2 -2.278 0.904 -1.378
C3 -2.021 1.082 -0.052
C4 -1.159 0.223 0.635
C5 -0.478 -0.759 0.018
C6 0.539 -1.619 0.742
C7 1.946 -1.239 0.446
O8 2.394 -1.916 -0.673
C9 2.637 -0.297 0.961
C10 2.113 0.571 2.101
O11 1.689 1.843 1.676
C12 -0.719 -0.914 -1.410
C13 -1.608 -0.112 -2.069
H14 -3.482 1.372 -2.936
H15 -3.819 2.249 -1.565
H16 -2.583 1.791 0.512
H17 -0.993 0.377 1.720
H18 0.403 -2.678 0.485
H19 0.341 -1.585 1.801
H20 3.246 -1.616 -0.880
H21 3.584 -0.044 0.629
H22 1.302 0.073 2.641
H23 2.954 0.788 2.818
H24 1.031 1.697 0.941
H25 -0.181 -1.720 -1.920
H26 -1.698 -0.305 -3.117

Forces:
N1 0.257 0.382 1.190
C2 -0.438 0.456 -1.471
C3 -0.223 -0.382 0.820
C4 -0.249 1.210 1.694
C5 0.716 -1.311 -2.509
C6 -0.623 -0.693 -0.083
C7 -1.563 -2.356 -2.631
O8 -1.841 -0.914 0.613
C9 -0.152 2.865 3.453
C10 1.203 -0.394 0.459
O11 -1.195 0.209 -1.525
C12 0.950 -0.784 1.975
C13 0.600 -0.391 0.223
H14 -0.365 -0.346 -0.678
H15 0.242 -0.204 -0.184
H16 -0.189 0.592 0.214
H17 -0.257 -0.012 -0.702
H18 0.097 0.264 -0.187
H19 -0.010 0.250 0.403
H20 1.722 0.630 -0.452
H21 1.704 0.354 -0.806
H22 0.212 -0.077 0.020
H23 -0.878 -0.350 -0.562
H24 1.012 0.277 1.161
H25 -0.254 0.425 0.056
H26 -0.474 0.301 -0.490

CP(C)C(=O)C(=O)F

Energy above the relaxed shape: 0.583 eV

Positions:
C1 0.996 -0.866 -1.494
P2 -0.531 -0.739 -0.434
C3 -0.981 1.081 -0.761
C4 0.318 -0.525 1.144
O5 1.468 -0.904 1.469
C6 -0.495 0.071 2.280
O7 -1.619 0.350 2.165
F8 0.246 0.255 3.437
H9 0.659 -0.938 -2.473
H10 1.499 -1.885 -1.208
H11 1.706 -0.104 -1.343
H12 -1.785 1.344 -0.193
H13 -1.304 1.015 -1.829
H14 -0.104 1.758 -0.696

Forces:
C1 0.011 -3.081 2.515
P2 0.472 1.072 -0.785
C3 2.409 -1.702 -2.516
C4 3.310 -0.840 2.159
O5 -2.297 0.579 -1.412
C6 2.025 -0.140 0.703
O7 -1.734 0.599 0.577
F8 -1.178 -0.160 -1.405
H9 -0.393 -0.038 -1.900
H10 -0.877 1.869 -0.582
H11 0.686 1.015 0.178
H12 -1.982 0.908 1.603
H13 0.221 0.347 0.735
H14 -0.672 -0.430 0.131